# Computed geometry of CC(=O)C/C=[N+](\C)[O-], C5H9NO2 (isolated molecules, Å, at the energy minimum)

Rotational constants (GHz): 3.708, 1.254, 1.104

17
CC(=O)C/C=[N+](\C)[O-] C5H9NO2
H 1.4356 -1.4132 -1.3232
O -0.9684 -1.5255 2.3420
H -2.3003 0.6776 2.0163
C 0.7827 0.8299 0.1495
H -1.6981 0.9005 0.3406
H -2.6468 -0.5400 0.7796
N -0.7305 -0.5776 1.5297
C 0.4087 0.4686 -1.2840
O -0.5499 0.9765 -1.8214
H 1.8569 1.0086 0.2002
H 1.2392 -0.9411 1.4799
C 0.4707 -0.2864 1.0990
H 0.2729 1.7546 0.4117
H 0.8194 -0.8605 -2.9046
C 1.2757 -0.5510 -1.9702
C -1.9202 0.1870 1.1255
H 2.2524 -0.1079 -2.1706